Bond dissociation enthalpies (computed, isolated molecules, 298.15 K, some bonds left out, ±0.4 kcal/mol):

C=CC=NBr:

| bond | radicals formed | bond dissociation enthalpy (kcal/mol) |
| --- | --- | --- |
| C-H | [CH]=CC=NBr + [H] | 112.1 |
| C-H | C=[C]C=NBr + [H] | 104.0 |
| Br-N | C=CC=[N] + [Br] | 45.3 |

C=CC=NC#N:

| bond | radicals formed | bond dissociation enthalpy (kcal/mol) |
| --- | --- | --- |
| C-H | [CH]=CC=NC#N + [H] | 112.3 |
| C-C | [CH]=C + [CH]=NC#N | 110.5 |
| C-N | C=CC=[N] + [C]#N | 104.2 |
| C-H | C=[C]C=NC#N + [H] | 102.8 |
| C-H | C=C[C]=NC#N + [H] | 102.0 |

C=CC=NC(=C)C:

| bond | radicals formed | bond dissociation enthalpy (kcal/mol) |
| --- | --- | --- |
| C-H | [CH]=C(C)N=CC=C + [H] | 113.3 |
| C-H | [CH]=CC=NC(=C)C + [H] | 111.8 |
| C-C | [CH]=C + [CH]=NC(=C)C | 105.7 |
| C-H | C=[C]C=NC(=C)C + [H] | 104.6 |
| C-H | C=C[C]=NC(=C)C + [H] | 97.4 |
| C-H | [CH2]C(=C)N=CC=C + [H] | 89.7 |
| C-N | C=CC=[N] + C=[C]C | 89.0 |
| C-C | C=[C]N=CC=C + [CH3] | 84.5 |